Reaction thermochemistry (calculated, gas phase, 298.15 K, ±3 to 5 kJ/mol)

| reaction | type | reaction enthalpy (kJ/mol) |
| --- | --- | --- |
| C=CNNc1cc[nH]c1 + hydrogen chloride, Cl → ClCCNNc1cc[nH]c1 | addition of hydrogen chloride to the C=C bond | -48 |
| C=CNS(=O)(=O)c1nnon1 + 1,3-butadiene, C=CC=C → O=S(=O)(NC1CC=CCC1)c1nnon1 | Diels-Alder reaction with 1,3-butadiene | -170 |
| C=COB(O)c1ncc(NN)cc1C#Cc1[nH]nnc1CCO + nitric acid, O[N+](=O)[O-] → C=COB(O)c1ncc(NN)c([N+](=O)[O-])c1C#Cc1[nH]nnc1CCO + water, O | nitration of the aromatic ring with nitric acid | -95 |
| C=COC(=O)CC(COC(F)(F)F)c1nc(B(O)O)no1 + water, O → O=C(CC(COC(F)(F)F)c1nc(B(O)O)no1)OCCO | addition of water to the C=C bond | -36 |